Electron affinities of radicals (calculated, gas phase, 298.15 K, machine-learned potential, ±0.6 kcal/mol)

radical,anion,electron affinity (kcal/mol)
CC(=O)[C]1COC(c2ccccc2)C1,CC(=O)[C-]1COC(c2ccccc2)C1,42.9
[CH2]C(=O)C1COC(c2ccccc2)C1,[CH2-]C(=O)C1COC(c2ccccc2)C1,51.4